## Conformers of CCc1cccc(NCF)c1, computed (gas phase, atoms numbered as in the SMILES, hydrogens last, ±0.1 kcal/mol)

conformer,shape,relative energy (kcal/mol)
1,C1-C2-C3-C4 88°; C6-C7-N8-C9 -180°; C7-N8-C9-F10 69°,0.00
2,C1-C2-C3-C4 -89°; C6-C7-N8-C9 -178°; C7-N8-C9-F10 69°,0.04
3,C1-C2-C3-C4 -89°; C6-C7-N8-C9 3°; C7-N8-C9-F10 70°,0.09
4,C1-C2-C3-C4 78°; C6-C7-N8-C9 3°; C7-N8-C9-F10 69°,0.12